# Isomers of C4H5N3O (computed, gas phase, 298.15 K, ±0.4 kcal/mol)

isomer,enthalpy above the lowest of these (kcal/mol)
ONc1cncnc1,46.7
COc1nccnn1,36.8
CC(=O)n1ccnn1,21.8
Cn1ncnc1C=O,16.4
NC(=O)c1cn[nH]c1,0.0